Computed conformers (isolated molecules, atoms numbered as in the SMILES, hydrogens last, from a machine-learned potential, ±0.004 eV)

O/N=C\C=C/c1ccco1:

| conformer | shape | ΔE (eV) |
| --- | --- | --- |
| 1 | H11-O1-N2-C3 180°; N2-C3-C4-C5 179°; C4-C5-C6-C7 -180° | 0.000 |
| 2 | H11-O1-N2-C3 178°; N2-C3-C4-C5 168°; C4-C5-C6-C7 -24° | 0.048 |

O/N=C\C=C\c1ccco1:

| conformer | shape | ΔE (eV) |
| --- | --- | --- |
| 1 | H11-O1-N2-C3 -180°; N2-C3-C4-C5 -180°; C4-C5-C6-C7 -180° | 0.000 |
| 2 | H11-O1-N2-C3 -180°; N2-C3-C4-C5 180°; C4-C5-C6-C7 0° | 0.043 |
| 3 | H11-O1-N2-C3 -180°; N2-C3-C4-C5 0°; C4-C5-C6-C7 -180° | 0.099 |
| 4 | H11-O1-N2-C3 180°; N2-C3-C4-C5 1°; C4-C5-C6-C7 0° | 0.166 |

CCC(=N)OCc1ccncc1:

| conformer | shape | ΔE (eV) |
| --- | --- | --- |
| 1 | C1-C2-C3-N4 116°; C2-C3-O5-C6 179°; C3-O5-C6-C7 180°; O5-C6-C7-C8 -4° | 0.000 |
| 2 | C1-C2-C3-N4 118°; C2-C3-O5-C6 179°; C3-O5-C6-C7 -177°; O5-C6-C7-C8 -178° | 0.001 |
| 3 | C1-C2-C3-N4 111°; C2-C3-O5-C6 175°; C3-O5-C6-C7 -84°; O5-C6-C7-C8 101° | 0.005 |
| 4 | C1-C2-C3-N4 115°; C2-C3-O5-C6 -178°; C3-O5-C6-C7 82°; O5-C6-C7-C8 -109° | 0.012 |
| 5 | C1-C2-C3-N4 -122°; C2-C3-O5-C6 180°; C3-O5-C6-C7 174°; O5-C6-C7-C8 133° | 0.012 |

CC(=O)N(CO)c1nc(SCN)c2c(n1)SCN2:

| conformer | shape | ΔE (eV) |
| --- | --- | --- |
| 1 | C1-C2-N4-C5 -166°; C2-N4-C5-O6 -78°; N4-C5-O6-H24 69°; C2-N4-C7-N8 -169°; N8-C9-S10-C11 -9° | 0.000 |
| 2 | C1-C2-N4-C5 -20°; C2-N4-C5-O6 111°; N4-C5-O6-H24 74°; C2-N4-C7-N8 -9°; N8-C9-S10-C11 -9°; hydrogen bond O6-H···N15 2.27 Å; hydrogen bond N12-H···O3 2.11 Å | 0.108 |
| 3 | C1-C2-N4-C5 171°; C2-N4-C5-O6 71°; N4-C5-O6-H24 -68°; C2-N4-C7-N8 -26°; N8-C9-S10-C11 -159°; hydrogen bond O6-H···O3 2.19 Å; hydrogen bond N18-H···N12 1.95 Å | 0.140 |
| 4 | C1-C2-N4-C5 166°; C2-N4-C5-O6 -96°; N4-C5-O6-H24 -67°; C2-N4-C7-N8 -31°; N8-C9-S10-C11 -160°; hydrogen bond O6-H···N15 2.19 Å; hydrogen bond N18-H···N12 1.95 Å | 0.159 |
| 5 | C1-C2-N4-C5 164°; C2-N4-C5-O6 -95°; N4-C5-O6-H24 -66°; C2-N4-C7-N8 -34°; N8-C9-S10-C11 -2°; hydrogen bond O6-H···N15 2.19 Å | 0.190 |

C=CNC(=O)NC(N)=O:

| conformer | shape | ΔE (eV) |
| --- | --- | --- |
| 1 | C1-C2-N3-C4 -179°; C2-N3-C4-O5 0°; N3-C4-N6-C7 2°; C4-N6-C7-N8 178°; N6-C7-N8-H15 23°; hydrogen bond N3-H···O9 1.87 Å | 0.000 |
| 2 | C1-C2-N3-C4 -179°; C2-N3-C4-O5 0°; N3-C4-N6-C7 -180°; C4-N6-C7-N8 2°; N6-C7-N8-H15 -3°; hydrogen bond N8-H···O5 1.92 Å | 0.024 |
| 3 | C1-C2-N3-C4 0°; C2-N3-C4-O5 0°; N3-C4-N6-C7 -2°; C4-N6-C7-N8 -178°; N6-C7-N8-H15 -169°; hydrogen bond N3-H···O9 1.85 Å | 0.073 |
| 4 | C1-C2-N3-C4 173°; C2-N3-C4-O5 169°; N3-C4-N6-C7 177°; C4-N6-C7-N8 -5°; N6-C7-N8-H15 9°; hydrogen bond N8-H···O5 1.91 Å | 0.094 |
| 5 | C1-C2-N3-C4 -1°; C2-N3-C4-O5 0°; N3-C4-N6-C7 -180°; C4-N6-C7-N8 -2°; N6-C7-N8-H15 178°; hydrogen bond N8-H···O5 1.93 Å | 0.125 |

CC(=O)O[C@@H](O)/C=C\F:

| conformer | shape | ΔE (eV) |
| --- | --- | --- |
| 1 | C1-C2-O4-C5 176°; C2-O4-C5-O6 67°; O4-C5-O6-H14 -71°; O4-C5-C7-C8 107°; hydrogen bond O6-H···O3 2.14 Å | 0.000 |
| 2 | C1-C2-O4-C5 178°; C2-O4-C5-O6 66°; O4-C5-O6-H14 -71°; O4-C5-C7-C8 114°; hydrogen bond O6-H···O3 2.14 Å | 0.001 |
| 3 | C1-C2-O4-C5 179°; C2-O4-C5-O6 66°; O4-C5-O6-H14 -71°; O4-C5-C7-C8 105°; hydrogen bond O6-H···O3 2.15 Å | 0.001 |
| 4 | C1-C2-O4-C5 -180°; C2-O4-C5-O6 -58°; O4-C5-O6-H14 68°; O4-C5-C7-C8 112°; hydrogen bond O6-H···O3 2.09 Å | 0.065 |
| 5 | C1-C2-O4-C5 -175°; C2-O4-C5-O6 -59°; O4-C5-O6-H14 67°; O4-C5-C7-C8 9°; hydrogen bond O6-H···O3 2.05 Å | 0.128 |